Geometry, calculated (gas phase, Å, at the energy minimum):

CC(C)[C@@H]1CCC(=O)[C@H](C=O)C1, C10H16O2:

28
CC(C)[C@@H]1CCC(=O)[C@H](C=O)C1 C10H16O2
C -1.30 0.07 -1.04
H 0.90 -0.93 -2.49
H 1.78 -2.39 -2.07
C -0.22 1.63 1.21
H -2.73 1.72 -1.18
C -0.38 -0.57 -0.01
C 0.56 0.49 0.57
C -1.21 2.22 0.22
C 1.36 -1.48 -1.66
H -1.01 -0.93 0.82
H -0.71 0.46 -1.87
C 0.67 2.71 1.78
H -0.42 -2.44 -1.00
H -1.98 -0.68 -1.45
H 1.43 -3.54 0.15
C 1.03 -2.60 0.54
H 2.18 -0.88 -1.27
H 1.87 -2.05 0.97
H 0.15 3.59 2.19
C 0.35 -1.81 -0.56
H 1.24 0.07 1.31
H -2.78 0.81 0.34
C -2.12 1.21 -0.43
H 1.19 0.90 -0.23
H -0.81 1.23 2.04
O -1.24 3.40 -0.04
H 0.33 -2.84 1.35
O 1.87 2.64 1.81

Rotational constants (GHz): 1.329, 0.646, 0.498

CC(C)[C@@H]1CCC(=O)[C@@H](CN)C1, C10H19NO:

31
CC(C)[C@@H]1CCC(=O)[C@@H](CN)C1 C10H19NO
H 1.44 0.63 2.86
C 1.45 1.16 -1.35
H -1.21 1.04 -3.76
H 1.65 1.40 0.78
C -0.81 0.31 0.34
C 0.75 -0.21 2.95
H -0.15 -2.97 1.06
H -2.25 -0.73 -1.68
C 0.54 -0.41 0.40
O -0.08 2.83 -2.09
H -0.81 1.10 1.10
H -1.18 -1.97 2.08
H 1.81 -1.54 1.66
H -1.62 -0.37 0.58
C -1.09 0.95 -1.02
H -2.73 0.99 -3.24
C 0.08 1.77 -1.53
H 2.62 0.10 0.12
C 1.65 0.58 0.05
C 0.80 -1.13 1.73
C -0.15 -2.31 1.93
H -1.94 1.64 -0.94
H 1.03 -0.77 3.85
H -0.25 0.18 3.11
H 0.55 -1.19 -0.37
H 0.13 -2.89 2.80
C -1.46 -0.10 -2.09
H -0.61 -0.76 -2.27
H 2.19 1.92 -1.59
H 1.55 0.35 -2.08
N -1.90 0.42 -3.37

Rotational constants (GHz): 1.542, 0.575, 0.482

CC(C)[C@@H]1CCC(=O)[C@H](CN)C1, C10H19NO:

31
CC(C)[C@@H]1CCC(=O)[C@H](CN)C1 C10H19NO
C -1.60 -1.28 1.12
H -2.36 -2.42 -0.57
C -0.34 0.39 -0.38
H 1.09 -0.19 -1.87
C -0.29 -0.92 0.41
H -0.09 -1.72 -0.31
H -2.99 -0.54 2.60
H -1.39 -2.17 1.71
H -0.00 1.91 -2.59
H -2.99 -0.77 -0.48
C 2.12 0.61 -0.21
H 3.05 -0.52 1.33
N 2.05 2.03 -2.86
H 1.93 2.79 -3.50
C -2.70 -1.64 0.11
H -0.50 1.23 0.31
C 0.90 1.93 -1.97
H -1.18 0.39 -1.08
H -2.40 0.71 1.51
H 0.74 -0.08 2.11
C 0.89 -0.88 1.38
H 0.81 2.77 -1.27
O 2.89 1.54 -0.09
C 2.21 -0.63 0.64
H 2.42 -1.48 -0.02
H 2.87 2.24 -2.30
H -1.36 0.09 2.80
H -3.58 -2.01 0.63
C 0.95 0.64 -1.17
H 0.95 -1.81 1.94
C -2.11 -0.19 2.06

Rotational constants (GHz): 1.571, 0.549, 0.461

CC(C)[C@@H]1CCC(=O)[C@@H](Cc2ccccc2)C1, C16H22O:

39
CC(C)[C@@H]1CCC(=O)[C@@H](Cc2ccccc2)C1 C16H22O
H 0.10 1.70 -1.43
H -1.02 -1.50 0.09
H -2.52 -0.96 3.84
C 2.28 1.35 0.11
H 2.14 1.10 -2.66
H 2.73 -0.54 -2.74
H 0.91 -0.03 0.93
C 0.78 -0.31 -1.79
H -0.93 0.49 -0.70
C -0.69 -2.10 -0.76
H -1.40 -1.97 -1.57
C 3.02 0.42 -0.83
H 0.04 2.88 0.84
C -2.37 1.91 1.27
O 2.78 2.36 0.55
H 3.19 -0.52 -0.30
C 0.72 -1.73 -1.22
H -0.34 -0.02 3.16
C 0.16 1.93 1.36
C 2.20 0.17 -2.10
H 2.24 -2.59 -2.54
C 0.86 0.94 0.43
C -2.48 -0.16 3.12
H 0.22 -0.34 -2.74
H 0.59 -2.72 -3.14
C 0.11 0.74 -0.90
C -3.66 0.35 2.58
C -3.60 1.39 1.65
H 3.99 0.86 -1.05
C -1.18 1.41 1.80
H -4.51 1.79 1.23
C -1.26 0.37 2.73
H -2.33 2.72 0.55
H 1.38 -1.79 -0.34
H 1.14 -3.76 -1.83
H -4.62 -0.06 2.87
H -0.72 -3.15 -0.46
C 1.21 -2.76 -2.24
H 0.80 2.12 2.22

Rotational constants (GHz): 0.689, 0.319, 0.249